Electron affinities of radicals (computed, gas phase, 298.15 K, ±0.6 kcal/mol)

| radical | anion | electron affinity (kcal/mol) |
| --- | --- | --- |
| C=CC=C(C(=O)C([NH])=O)c1ccncc1 | C=CC=C(C(=O)C([NH-])=O)c1ccncc1 | 82.7 |